Calculated conformers (gas phase, atoms numbered as in the SMILES, hydrogens last, ±0.004 eV)

**CCO[C@@H]1C[C@@](NC)([C@H](C)c2ncsn2)C[C@](CN)(SC)[C@H]1O**

conformer  shape                                                                                                                                                                                                                                                                                    relative energy (eV)
1          C1-C2-O3-C4 -179°; C2-O3-C4-C5 -82°; C5-C6-N7-C8 -54°; C5-C6-C9-C10 -71°; C6-C9-C11-N12 41°; O3 on C4 equatorial; N7 on C6 equatorial; C9 on C6 axial; C18 on C17 axial; S20 on C17 equatorial; O23 on C22 equatorial; hydrogen bond N7-H···N12 2.26 Å; hydrogen bond O23-H···O3 2.16 Å  0.000
2          C1-C2-O3-C4 168°; C2-O3-C4-C5 -167°; C5-C6-N7-C8 60°; C5-C6-C9-C10 174°; C6-C9-C11-N12 73°; hydrogen bond O23-H···N19 1.91 Å                                                                                                                                                             0.064
3          C1-C2-O3-C4 -178°; C2-O3-C4-C5 -80°; C5-C6-N7-C8 55°; C5-C6-C9-C10 178°; C6-C9-C11-N12 -95°; hydrogen bond O23-H···O3 2.14 Å                                                                                                                                                             0.078
4          C1-C2-O3-C4 -175°; C2-O3-C4-C5 -71°; C5-C6-N7-C8 74°; C5-C6-C9-C10 -174°; C6-C9-C11-N12 85°; hydrogen bond N19-H···O23 2.11 Å; hydrogen bond O23-H···O3 2.07 Å                                                                                                                           0.150
5          C1-C2-O3-C4 -180°; C2-O3-C4-C5 -84°; C5-C6-N7-C8 -177°; C5-C6-C9-C10 -81°; C6-C9-C11-N12 48°; O3 on C4 equatorial; N7 on C6 equatorial; C9 on C6 axial; C18 on C17 axial; S20 on C17 equatorial; O23 on C22 equatorial; hydrogen bond O23-H···O3 2.19 Å                                  0.257

**CCO[C@@H]1C[C@](NC)([C@@H](C)c2ncsn2)C[C@](CN)(SC)[C@@H]1O**

conformer  shape                                                                                                                                                                                                                                                                               relative energy (eV)
1          C1-C2-O3-C4 180°; C2-O3-C4-C5 -157°; C5-C6-N7-C8 -34°; C5-C6-C9-C10 68°; C6-C9-C11-N12 108°; O3 on C4 equatorial; N7 on C6 axial; C9 on C6 equatorial; C18 on C17 axial; S20 on C17 equatorial; O23 on C22 axial; hydrogen bond N7-H···N15 2.24 Å; hydrogen bond O23-H···O3 2.16 Å  0.000
2          C1-C2-O3-C4 -175°; C2-O3-C4-C5 -75°; C5-C6-N7-C8 -169°; C5-C6-C9-C10 -74°; C6-C9-C11-N12 -102°; O3 on C4 equatorial; N7 on C6 axial; C9 on C6 equatorial; C18 on C17 axial; S20 on C17 equatorial; O23 on C22 axial; hydrogen bond O23-H···O3 2.16 Å                                0.040
3          C1-C2-O3-C4 180°; C2-O3-C4-C5 -157°; C5-C6-N7-C8 -36°; C5-C6-C9-C10 -47°; C6-C9-C11-N12 89°; O3 on C4 equatorial; N7 on C6 axial; C9 on C6 equatorial; C18 on C17 axial; S20 on C17 equatorial; O23 on C22 axial; hydrogen bond O23-H···O3 2.16 Å                                   0.053
4          C1-C2-O3-C4 175°; C2-O3-C4-C5 -160°; C5-C6-N7-C8 -64°; C5-C6-C9-C10 178°; C6-C9-C11-N12 93°; O3 on C4 equatorial; N7 on C6 axial; C9 on C6 equatorial; C18 on C17 axial; S20 on C17 equatorial; O23 on C22 axial; hydrogen bond N19-H···N7 2.13 Å; hydrogen bond O23-H···O3 2.08 Å  0.117
5          C1-C2-O3-C4 -73°; C2-O3-C4-C5 -126°; C5-C6-N7-C8 179°; C5-C6-C9-C10 72°; C6-C9-C11-N12 81°; O3 on C4 equatorial; N7 on C6 axial; C9 on C6 equatorial; C18 on C17 axial; S20 on C17 equatorial; O23 on C22 axial                                                                     0.166